# Effects of one substituent (computed, gas phase, 298.15 K, ±0.5 kcal/mol)

## Bond dissociation enthalpy

| substituent | molecule | product | bond dissociation enthalpy (kcal/mol) |
| --- | --- | --- | --- |
| carboxy | CS(=O)(=O)CC(=O)CC(=O)O | [CH2]S(C)(=O)=O + O=[C]CC(=O)O | 87.6 |
| H | CC(=O)CS(C)(=O)=O | C[C]=O + [CH2]S(C)(=O)=O | 85.7 |
| methoxy | COCC(=O)CS(C)(=O)=O | COC[C]=O + [CH2]S(C)(=O)=O | 85.9 |
| methylthio | CSCC(=O)CS(C)(=O)=O | CSC[C]=O + [CH2]S(C)(=O)=O | 87.1 |
| peroxycarboxy | CS(=O)(=O)CC(=O)CC(=O)OO | [CH2]S(C)(=O)=O + O=[C]CC(=O)OO | 87.2 |

## Hydration of the carbonyl group with O

| substituent | molecule | product | reaction enthalpy (kcal/mol) |
| --- | --- | --- | --- |
| 4-aminophenyl | Nc1ccc(CC(=O)Cc2cccs2)cc1 | Nc1ccc(CC(O)(O)Cc2cccs2)cc1 | -7.4 |
| carboxy | O=C(O)CC(=O)Cc1cccs1 | O=C(O)CC(O)(O)Cc1cccs1 | -9.3 |
| methoxymethyl | COCCC(=O)Cc1cccs1 | COCCC(O)(O)Cc1cccs1 | -9.4 |
| bromo | O=C(CBr)Cc1cccs1 | OC(O)(CBr)Cc1cccs1 | -8.7 |
| vinyl | C=CCC(=O)Cc1cccs1 | C=CCC(O)(O)Cc1cccs1 | -8.1 |

## Proton affinity

| substituent | molecule | product | proton affinity (kcal/mol) |
| --- | --- | --- | --- |
| carboxy | N#CC(N)C(=O)NCC(=O)O | N#CC([NH3+])C(=O)NCC(=O)O | 207.8 |
| hydroxy | N#CC(N)C(=O)NCO | N#CC([NH3+])C(=O)NCO | 205.4 |
| acetyl | CC(=O)CNC(=O)C(N)C#N | CC(=O)CNC(=O)C([NH3+])C#N | 210.1 |
| carbamoyl | N#CC(N)C(=O)NCC(N)=O | N#CC([NH3+])C(=O)NCC(N)=O | 213.4 |
| aminomethyl | N#CC(N)C(=O)NCCN | N#CC([NH3+])C(=O)NCCN | 212.4 |